Reaction thermochemistry, calculated (gas phase, 298.15 K, ±2 kJ/mol)

reaction	ΔH (kJ/mol)	Gibbs energy of reaction (kJ/mol)
CC(=S)C(=O)O + ClCl = O=C(O)C(=S)CCl + Cl	-95.9	-93.9
CC(=S)C(=O)O + CN = CNC(=O)C(C)=S + O	-44.6	-43.3
CC(=S)C(=O)O = CC=S + O=C=O	-28.2	-73.0
CC(=S)C(=O)O + C = CC + O=C(O)C=S	40.5	37.7
CC(=S)C(C)(C)C + C = CC + CC(C)(C)C=S	24.0	18.9
CC(=S)C(C)(C)C + ClCl = CC(C)(C)C(=S)CCl + Cl	-103.2	-100.1
CC(=S)C(C)(C)C + C = CC(C)=S + CC(C)C	11.1	2.4
CC(=S)C(C)(C)C + ClCl = CC(=S)C(C)(C)CCl + Cl	-118.7	-115.4
CC(=S)C(C)C + ClCl = CC(C)C(=S)CCl + Cl	-109.0	-107.1
CC(=S)C(C)C + C = CC(C)=S + CCC	14.2	6.7
CC(=S)C(C)C + ClCl = CC(=S)C(C)CCl + Cl	-121.2	-118.7